Calculated positions (Å), relaxed positions (Å), forces (kcal/mol/Å, ±0.2) and work on the way back, half of force times distance (kcal/mol), distorted molecules. Atoms in the order of the SMILES, hydrogens last

CS(=O)(=O)OCCC(=O)O

atom x y z x0 y0 z0 Fx Fy Fz work
C1 -2.060 -0.438 -1.082 -2.046 -0.425 -1.080 34.4 3.8 -12.2 0.3
S2 -0.894 0.724 -1.831 -0.924 0.705 -1.823 -47.0 -88.3 7.2 1.6
O3 -1.621 1.887 -2.008 -1.592 1.934 -2.055 -22.0 62.7 -22.9 1.7
O4 -0.200 0.018 -2.839 -0.216 0.039 -2.865 12.8 1.1 -26.2 0.2
O5 0.058 0.983 -0.691 0.086 0.994 -0.634 55.4 2.8 51.2 2.3
C6 1.206 0.056 -0.487 1.200 0.091 -0.477 -14.9 52.3 22.3 1.1
C7 1.606 0.206 0.970 1.641 0.206 0.959 35.9 11.2 -28.4 0.8
C8 0.619 -0.389 1.851 0.630 -0.397 1.897 -0.5 6.1 83.6 1.9
O9 -0.249 -1.157 1.602 -0.238 -1.168 1.580 -16.1 -12.5 -17.9 0.2
O10 0.843 -0.002 3.193 0.822 0.007 3.163 12.9 5.8 -51.4 0.7
H11 -2.533 0.103 -0.297 -2.548 0.085 -0.265 -9.4 4.6 14.3 0.3
H12 -1.487 -1.289 -0.709 -1.497 -1.287 -0.712 -5.7 1.7 0.7 0.0
H13 -2.760 -0.739 -1.839 -2.753 -0.714 -1.853 -5.5 -1.8 -7.1 0.0
H14 1.958 0.389 -1.154 1.986 0.390 -1.164 17.3 4.5 -11.9 0.3
H15 0.906 -0.910 -0.726 0.892 -0.926 -0.707 -12.2 -38.5 -7.6 0.3
H16 2.573 -0.329 1.125 2.580 -0.333 1.100 -14.6 6.2 -1.1 0.0
H17 1.807 1.254 1.251 1.820 1.243 1.235 -5.4 -10.6 -4.6 0.1
H18 0.155 -0.424 3.687 0.158 -0.444 3.701 -15.3 -11.1 12.1 0.2

Sum of the work: 11.7 kcal/mol. Energy above the relaxed shape: 11.7 kcal/mol

N[C@H]1N[C@@H]1[C@H]1CO1

atom x y z x0 y0 z0 Fx Fy Fz work
N1 -1.569 -1.673 -0.606 -1.549 -1.728 -0.513 19.0 -69.5 139.2 8.6
C2 -0.408 -1.024 -0.125 -0.345 -1.062 -0.144 38.1 29.6 -36.5 1.0
N3 0.772 -1.036 -1.122 0.781 -1.015 -1.100 17.6 40.8 62.2 1.2
C4 -0.015 0.301 -0.712 0.028 0.215 -0.759 -11.8 -77.7 -50.4 4.3
C5 0.707 1.277 0.049 0.700 1.273 0.045 36.6 33.2 -91.3 0.0
C6 0.307 1.647 1.303 0.203 1.656 1.365 -135.9 45.6 110.5 10.7
O7 1.357 0.832 1.191 1.355 0.816 1.229 68.6 -46.9 21.2 0.7
H8 -1.379 -2.703 -0.360 -1.459 -2.721 -0.346 -20.2 45.0 -16.1 0.3
H9 -1.701 -1.641 -1.529 -1.713 -1.614 -1.505 -5.1 11.8 -101.1 -1.0
H10 -0.090 -1.203 0.914 -0.077 -1.194 0.895 -14.2 0.1 -12.7 0.0
H11 1.665 -0.939 -0.501 1.652 -1.011 -0.578 -42.1 -10.3 -31.5 1.9
H12 -0.553 0.631 -1.627 -0.581 0.586 -1.575 5.0 -0.7 23.7 0.6
H13 1.290 2.025 -0.517 1.274 2.002 -0.517 -6.3 -12.7 2.1 0.2
H14 -0.664 1.166 1.708 -0.677 1.155 1.750 35.0 12.9 -14.3 -0.6
H15 0.374 2.648 1.726 0.407 2.645 1.753 15.5 -1.1 -4.8 0.2

Sum of the work: 27.9 kcal/mol. Energy above the relaxed shape: 27.6 kcal/mol